Conformers (calculated, gas phase, atoms numbered as in the SMILES, hydrogens last, ±0.004 eV)

CN[C@@]1(NN)C[C@H](S(=O)(=O)C[N+](=O)[O-])C[C@]1(O)NN:

{"conformer": "1", "shape": "C1-N2-C3-N4 -49°; N2-C3-N4-N5 -52°; C3-N4-N5-H25 -77°; C6-C7-S8-O9 171°; C7-S8-C11-N12 71°; hydrogen bond N18-H···O10 2.16 Å", "delta_e_ev": 0.000}
{"conformer": "2", "shape": "C1-N2-C3-N4 -80°; N2-C3-N4-N5 -62°; C3-N4-N5-H25 77°; C6-C7-S8-O9 -56°; C7-S8-C11-N12 70°; hydrogen bond N18-H···O9 2.23 Å", "delta_e_ev": 0.189}
{"conformer": "3", "shape": "C1-N2-C3-N4 -59°; N2-C3-N4-N5 88°; C3-N4-N5-H25 -141°; C6-C7-S8-O9 -49°; C7-S8-C11-N12 73°; hydrogen bond N5-H···O9 2.18 Å", "delta_e_ev": 0.197}
{"conformer": "4", "shape": "C1-N2-C3-N4 -70°; N2-C3-N4-N5 -30°; C3-N4-N5-H25 -101°; C6-C7-S8-O9 -51°; C7-S8-C11-N12 68°; hydrogen bond N5-H···N2 2.12 Å", "delta_e_ev": 0.259}
{"conformer": "5", "shape": "C1-N2-C3-N4 -58°; N2-C3-N4-N5 98°; C3-N4-N5-H25 -146°; C6-C7-S8-O9 -41°; C7-S8-C11-N12 -57°; hydrogen bond N5-H···O9 2.23 Å; hydrogen bond N19-H···N2 2.22 Å", "delta_e_ev": 0.260}

C[Si](C)(C)/C=C(/O)CO:

{"conformer": "1", "shape": "C1-Si2-C5-C6 56°; C5-C6-O7-H20 -169°; C5-C6-C8-O9 144°; C6-C8-O9-H23 -72°; hydrogen bond O7-H···O9 2.10 Å", "delta_e_ev": 0.000}
{"conformer": "2", "shape": "C1-Si2-C5-C6 -59°; C5-C6-O7-H20 -4°; C5-C6-C8-O9 122°; C6-C8-O9-H23 51°", "delta_e_ev": 0.015}
{"conformer": "3", "shape": "C1-Si2-C5-C6 69°; C5-C6-O7-H20 166°; C5-C6-C8-O9 -149°; C6-C8-O9-H23 -160°; hydrogen bond O7-H···O9 1.99 Å", "delta_e_ev": 0.034}
{"conformer": "4", "shape": "C1-Si2-C5-C6 79°; C5-C6-O7-H20 -6°; C5-C6-C8-O9 -21°; C6-C8-O9-H23 -62°", "delta_e_ev": 0.045}

CCC(=O)C[N+](=O)[O-]:

{"conformer": "1", "shape": "C1-C2-C3-O4 -1°; C2-C3-C5-N6 3°; C3-C5-N6-O7 -91°", "delta_e_ev": 0.000}
{"conformer": "2", "shape": "C1-C2-C3-O4 -1°; C2-C3-C5-N6 179°; C3-C5-N6-O7 90°", "delta_e_ev": 0.039}
{"conformer": "3", "shape": "C1-C2-C3-O4 100°; C2-C3-C5-N6 -26°; C3-C5-N6-O7 -79°", "delta_e_ev": 0.053}
{"conformer": "4", "shape": "C1-C2-C3-O4 -6°; C2-C3-C5-N6 -79°; C3-C5-N6-O7 -102°", "delta_e_ev": 0.078}

CS(=O)(=O)CC#CCC1CC1:

{"conformer": "1", "shape": "C1-S2-C5-C6 60°; C7-C8-C9-C10 -40°", "delta_e_ev": 0.000}
{"conformer": "2", "shape": "C1-S2-C5-C6 -60°; C7-C8-C9-C10 -39°", "delta_e_ev": 0.012}
{"conformer": "3", "shape": "C1-S2-C5-C6 55°; C7-C8-C9-C10 -152°", "delta_e_ev": 0.029}
{"conformer": "4", "shape": "C1-S2-C5-C6 56°; C7-C8-C9-C10 -36°", "delta_e_ev": 0.038}
{"conformer": "5", "shape": "C1-S2-C5-C6 -58°; C7-C8-C9-C10 -85°", "delta_e_ev": 0.048}

CC(=O)N[C@@H]1CC[C@@]1(N)O:

{"conformer": "1", "shape": "C1-C2-N4-C5 179°; C2-N4-C5-C6 163°; C7-C8-N9-H20 -172°; C7-C8-O10-H22 156°; hydrogen bond O10-H···O3 2.11 Å", "delta_e_ev": 0.000}
{"conformer": "2", "shape": "C1-C2-N4-C5 180°; C2-N4-C5-C6 -131°; C7-C8-N9-H20 66°; C7-C8-O10-H22 63°", "delta_e_ev": 0.137}
{"conformer": "3", "shape": "C1-C2-N4-C5 -178°; C2-N4-C5-C6 42°; C7-C8-N9-H20 -66°; C7-C8-O10-H22 -163°; hydrogen bond N9-H···O3 2.01 Å", "delta_e_ev": 0.179}
{"conformer": "4", "shape": "C1-C2-N4-C5 179°; C2-N4-C5-C6 -120°; C7-C8-N9-H20 60°; C7-C8-O10-H22 -75°", "delta_e_ev": 0.195}
{"conformer": "5", "shape": "C1-C2-N4-C5 -174°; C2-N4-C5-C6 38°; C7-C8-N9-H20 -47°; C7-C8-O10-H22 -90°", "delta_e_ev": 0.201}

CC(=O)N[C@@H]1CC[C@]1(N)O:

{"conformer": "1", "shape": "C1-C2-N4-C5 179°; C2-N4-C5-C6 152°; C7-C8-N9-H20 168°; C7-C8-O10-H22 -171°; hydrogen bond O10-H···O3 2.20 Å", "delta_e_ev": 0.000}
{"conformer": "2", "shape": "C1-C2-N4-C5 -169°; C2-N4-C5-C6 170°; C7-C8-N9-H20 154°; C7-C8-O10-H22 94°", "delta_e_ev": 0.053}
{"conformer": "3", "shape": "C1-C2-N4-C5 -179°; C2-N4-C5-C6 -116°; C7-C8-N9-H20 46°; C7-C8-O10-H22 84°", "delta_e_ev": 0.061}
{"conformer": "4", "shape": "C1-C2-N4-C5 -179°; C2-N4-C5-C6 -139°; C7-C8-N9-H20 -55°; C7-C8-O10-H22 177°", "delta_e_ev": 0.090}
{"conformer": "5", "shape": "C1-C2-N4-C5 -177°; C2-N4-C5-C6 -116°; C7-C8-N9-H20 -64°; C7-C8-O10-H22 66°", "delta_e_ev": 0.137}